## Geometry, calculated (isolated molecules, Å, at the energy minimum)

### C/C=C\OCCc1ccccc1, C11H14O

26
C/C=C\OCCc1ccccc1 C11H14O
C -1.35 1.62 -0.54
H -0.24 -1.74 -1.87
C 2.13 -0.92 0.87
H -1.51 0.76 1.42
H -0.01 -1.13 0.84
C -2.33 -0.47 -0.88
H -1.30 -2.92 -2.65
C -2.23 -1.78 -1.08
H 2.31 -1.99 0.83
H -0.90 2.41 1.39
C 2.96 1.33 0.97
H -2.36 2.05 -0.53
H 1.47 2.87 1.03
C 3.20 -0.03 0.92
H -3.08 -2.38 -0.80
C -1.04 -2.46 -1.69
O -1.36 0.40 -1.27
H -0.67 -3.25 -1.05
C 0.82 -0.44 0.88
H -3.21 -0.02 -0.43
C 0.57 0.93 0.93
C -0.84 1.44 0.89
C 1.65 1.81 0.98
H 3.78 2.03 1.02
H -0.70 2.29 -1.10
H 4.21 -0.41 0.92

Rotational constants (GHz): 1.539, 0.626, 0.484

### CC(C)c1cc([C@H](O)n2c3cccnc3c3cncnc32)ccn1, C18H17N5O

41
CC(C)c1cc([C@H](O)n2c3cccnc3c3cncnc32)ccn1 C18H17N5O
H 1.26 0.84 -2.43
C 2.02 2.55 1.47
C 3.32 -1.15 2.96
H 1.04 -1.70 4.40
H 3.40 -2.03 3.60
C -2.60 -0.67 -1.37
O 0.17 2.58 -2.19
N -3.78 -0.91 -0.80
C -2.17 1.33 -0.07
C 0.51 1.28 -1.77
C -4.15 -0.04 0.14
H 0.60 -2.53 -4.93
N -0.62 0.38 -1.83
H 1.28 0.06 4.38
H -1.57 2.19 0.20
C -1.77 0.43 -1.04
C -3.39 1.07 0.52
H 1.43 3.49 -0.38
H 3.96 -1.29 2.09
C 1.20 0.21 0.40
C -0.70 -0.72 -2.65
N 0.21 -1.08 -3.53
H 2.36 3.47 1.93
C -2.12 -2.54 -3.17
C 0.97 -0.80 3.78
H -3.01 -3.14 -3.06
N 2.14 1.45 2.21
H -0.03 2.54 -3.13
H 0.87 -0.75 0.01
N -1.22 -2.94 -4.07
C -1.91 -1.40 -2.41
C 1.86 -0.93 2.55
H 3.68 -0.29 3.52
C -0.12 -2.19 -4.20
H -5.10 -0.23 0.61
C 1.50 2.56 0.18
C 1.08 1.36 -0.37
H 1.53 -1.79 1.97
H -0.08 -0.66 3.50
H -3.78 1.73 1.29
C 1.73 0.29 1.68

Rotational constants (GHz): 0.344, 0.172, 0.163

### CS(=O)(=O)C/N=C/CC=O, C5H9NO3S

19
CS(=O)(=O)C/N=C/CC=O C5H9NO3S
H -1.30 -1.53 1.22
H -3.36 0.27 0.93
C -2.63 1.06 0.80
H 1.97 0.97 -1.85
C -0.54 -0.76 1.15
H -3.04 2.01 1.13
O 3.14 -1.87 -1.53
C 1.59 -0.06 -1.80
H 0.78 -0.13 -2.53
N -0.16 -0.54 -0.23
S -1.24 0.74 1.83
C 1.08 -0.36 -0.43
H 1.82 -0.41 0.37
O -0.28 1.79 1.64
C 2.71 -0.97 -2.22
O -1.70 0.42 3.15
H 0.29 -0.99 1.82
H 3.14 -0.77 -3.22
H -2.29 1.12 -0.23

Rotational constants (GHz): 3.191, 0.474, 0.462